Calculated geometry (gas phase, Å, at the energy minimum)

25
C10H10ClNO3
C -2.42 -0.97 -0.82
H 1.51 1.39 3.69
H 3.25 0.91 -2.62
C 0.75 0.61 1.31
C -0.13 -0.00 -0.95
C 0.94 0.49 -0.16
C 1.67 0.34 3.43
O -2.44 -1.52 -1.90
H -1.46 0.17 0.58
H -3.65 -0.17 0.78
C 2.14 0.83 -0.80
H 2.60 -0.02 3.84
H -0.75 -0.62 -2.90
C 2.32 0.63 -2.16
C -3.58 -1.05 0.15
Cl 3.44 1.59 0.05
H -3.45 -1.93 0.78
H 1.41 -0.07 -3.96
C 0.06 -0.22 -2.32
O 1.80 0.20 2.01
H 0.83 -0.25 3.79
N -1.35 -0.25 -0.33
C 1.28 0.09 -2.90
O -0.28 1.00 1.83
H -4.49 -1.17 -0.42

Structure: COC(=O)c1c(Cl)cccc1NC(C)=O

41
C15H19ClN6
H -2.50 1.24 2.27
C -0.61 2.06 1.65
H -0.14 -3.52 1.57
C -2.96 -0.38 -1.12
H -1.11 0.32 2.83
N 1.26 1.35 0.11
N -2.26 -2.36 -2.52
H -0.48 1.48 -0.98
H 1.10 -2.85 2.68
N -0.60 -2.99 -1.16
N -2.70 0.33 -0.04
H 0.40 0.60 -3.07
C 2.89 0.94 1.40
H 0.83 -0.50 -1.76
C -1.29 -3.20 -2.33
C -0.90 -1.16 0.60
H 2.05 0.58 -2.42
C 0.99 0.49 -2.17
Cl 2.01 -3.27 0.55
H 0.27 -3.43 -0.89
H 0.40 3.13 -2.64
C -2.21 -1.52 -1.42
C -1.17 -1.90 -0.56
C 0.91 2.96 -1.69
H 1.98 3.06 -1.84
H 3.89 0.64 1.68
C 0.62 -2.75 1.72
C -1.72 -0.05 0.81
H 1.82 1.49 3.29
C -1.53 0.86 1.99
H -3.76 -0.05 -1.77
H -0.59 2.73 2.51
H 0.71 -0.71 1.81
N 0.11 -1.48 1.53
C 0.79 1.64 1.35
C 1.83 1.37 2.23
H 0.58 3.72 -0.98
H -1.04 2.61 0.82
H -1.02 -4.00 -2.99
N 2.54 0.94 0.12
C 0.59 1.56 -1.18

Structure: CC(C)n1nccc1CCc1ncc2nc[nH]c2c1NCCl

13
C5H4N2O2
C 0.25 -1.53 1.48
C 0.25 1.59 -0.56
C -0.71 -0.73 -0.86
O -0.30 1.84 -1.76
C 0.51 -0.21 1.11
O 0.88 2.41 0.07
N -0.43 -2.39 0.72
H 0.61 -1.94 2.41
H 1.07 0.46 1.74
H -1.13 -0.48 -1.82
H -0.09 2.76 -1.97
N -0.92 -1.99 -0.45
C 0.01 0.20 -0.11

Structure: O=C(O)c1ccnnc1